**Calculated enthalpies of isomers (gas phase, 298.15 K)**

C14H19N3O3 (±0.3 kcal/mol):

isomer: relative enthalpy (kcal/mol)
- COC(=O)[C@H]1CCC[C@H](/C=N/c2ccc(OC)nn2)C1: 0.1
- COC(=O)[C@H]1CCC[C@@H](/C=N/c2ccc(OC)nn2)C1: 0.0
- COC(=O)[C@H]1CCC[C@@H](/C=N\c2ccc(OC)nn2)C1: 2.3
- COC(=O)[C@H]1CCC[C@H](/C=N\c2ccc(OC)nn2)C1: 4.5

C16H15NO (±0.8 kcal/mol):

- OCc1c[nH]c2cc(Cc3ccccc3)ccc12: 4.5
- C=Cc1cccc(NC(=O)Cc2ccccc2)c1: 4.4
- OCc1cc2cccc(Cc3ccccc3)c2[nH]1: 0.5
- OCc1cccc2cc(Cc3ccccc3)[nH]c12: 0.0
- COc1ccc2c(Cc3ccccc3)c[nH]c2c1: 11.4
- COc1cccc2cc(Cc3ccccc3)[nH]c12: 9.0
- C=CCC(=O)Nc1cccc(-c2ccccc2)c1: 5.4
- COc1cc2cccc(Cc3ccccc3)c2[nH]1: 8.3

C14H20N2O3S2 (±0.9 kcal/mol):

- CS[C@H]1C[C@H](C#N)[C@@H](C#CNC(C)=O)[C@H](C)[C@@H]1S(C)(=O)=O: 52.4
- CC(=O)Nc1ccc(NS(=O)(=O)[C@H]2CCCS[C@H]2C)cc1: 0.0
- C#C[C@H]1CCC[C@@](C#N)(S[C@H]2CCOC2)[C@](NO)(OC)S1: 126.0